Enthalpies of homolysis, computed (gas phase, 298.15 K, machine-learned potential, ±0.6 kcal/mol)

CSc1cc(N(C)C)nc(CO)n1

bond	radicals formed	enthalpy of homolysis (kcal/mol)
C-S	methyl radical ([CH3]) + CN(C)c1cc([S])nc(CO)n1	75.7
C-S	C[S] + CN(C)c1c[c]nc(CO)n1	85.7
C-N	CSc1c[c]nc(CO)n1 + C[N]C	100.4
C-N	C[N]c1cc(SC)nc(CO)n1 + methyl radical ([CH3])	78.7
C-C	CSc1cc(N(C)C)n[c]n1 + [CH2]O	99.4
C-O	[CH2]c1nc(SC)cc(N(C)C)n1 + hydroxyl radical ([OH])	87.1
C-H	[CH2]Sc1cc(N(C)C)nc(CO)n1 + hydrogen atom ([H])	95.1
C-H	CSc1[c]c(N(C)C)nc(CO)n1 + hydrogen atom ([H])	113.7
C-H	[CH2]N(C)c1cc(SC)nc(CO)n1 + hydrogen atom ([H])	91.5
C-H	CSc1cc(N(C)C)nc([CH]O)n1 + hydrogen atom ([H])	81.3
O-H	CSc1cc(N(C)C)nc(C[O])n1 + hydrogen atom ([H])	109.3

CSc1nc(C#N)cc(C(N)=O)n1

bond	radicals formed	enthalpy of homolysis (kcal/mol)
C-S	methyl radical ([CH3]) + N#Cc1cc(C(N)=O)nc([S])n1	78.9
C-S	C[S] + N#Cc1cc(C(N)=O)n[c]n1	88.6
C-C	CSc1n[c]cc(C(N)=O)n1 + [C]#N	123.8
C-C	CSc1n[c]cc(C#N)n1 + N[C]=O	98.5
C-N	CSc1nc([C]=O)cc(C#N)n1 + amino radical ([NH2])	107.0
C-H	[CH2]Sc1nc(C#N)cc(C(N)=O)n1 + hydrogen atom ([H])	95.7
C-H	CSc1nc(C#N)[c]c(C(N)=O)n1 + hydrogen atom ([H])	119.0
N-H	CSc1nc(C#N)cc(C([NH])=O)n1 + hydrogen atom ([H])	117.7

CSc1nc(C#N)cc(OC(C)=O)n1

bond	radicals formed	enthalpy of homolysis (kcal/mol)
C-S	methyl radical ([CH3]) + CC(=O)Oc1cc(C#N)nc([S])n1	78.5
C-S	C[S] + CC(=O)Oc1cc(C#N)n[c]n1	88.4
C-C	CSc1n[c]cc(OC(C)=O)n1 + [C]#N	124.6
C-O	CSc1n[c]cc(C#N)n1 + CC([O])=O	98.5
C-O	CSc1nc([O])cc(C#N)n1 + acetyl radical (C[C]=O)	85.2
C-C	CSc1nc(C#N)cc(O[C]=O)n1 + methyl radical ([CH3])	93.3
C-H	[CH2]Sc1nc(C#N)cc(OC(C)=O)n1 + hydrogen atom ([H])	95.7
C-H	CSc1nc(C#N)[c]c(OC(C)=O)n1 + hydrogen atom ([H])	116.2
C-H	[CH2]C(=O)Oc1cc(C#N)nc(SC)n1 + hydrogen atom ([H])	98.5

CSc1nc(C#N)cc(S(C)(=O)=O)n1

bond	radicals formed	enthalpy of homolysis (kcal/mol)
C-S	methyl radical ([CH3]) + CS(=O)(=O)c1cc(C#N)nc([S])n1	79.1
C-S	C[S] + CS(=O)(=O)c1cc(C#N)n[c]n1	89.4
C-C	CSc1n[c]cc(S(C)(=O)=O)n1 + [C]#N	122.5
C-S	CSc1n[c]cc(C#N)n1 + C[S](=O)=O	73.3
C-S	CSc1nc(C#N)cc([S](=O)=O)n1 + methyl radical ([CH3])	74.1
C-H	[CH2]Sc1nc(C#N)cc(S(C)(=O)=O)n1 + hydrogen atom ([H])	95.8
C-H	CSc1nc(C#N)[c]c(S(C)(=O)=O)n1 + hydrogen atom ([H])	119.1
C-H	[CH2]S(=O)(=O)c1cc(C#N)nc(SC)n1 + hydrogen atom ([H])	104.9